Geometry and vibrations, calculated (isolated molecules, Å, at the energy minimum)

C=CC[C@H](NF)C(=O)O, C5H8FNO2:

Frequencies (harmonic, cm-1): 61, 78, 91, 115, 167, 255, 293, 332, 414, 474, 547, 614, 690, 714, 744, 859, 875, 947, 955, 959, 1022, 1036, 1094, 1103, 1168, 1250, 1260, 1285, 1326, 1350, 1382, 1394, 1458, 1462, 1490, 1693, 1850, 3050, 3073, 3108, 3143, 3152, 3241, 3470, 3664
Zero-point energy: 83.9 kcal/mol
Entropy at 298.15 K (vibrations below 60 cm^-1 counted as 60): 404.8 J/(mol K)
Rotational constants (GHz): 2.232, 1.104, 0.852

17
C=CC[C@H](NF)C(=O)O
C -1.528 0.353 1.576
H 0.925 -0.737 0.918
H -0.374 1.782 1.940
C 0.696 -1.122 -1.172
H -0.445 -1.773 0.520
F -0.986 2.484 -0.469
C 1.986 -0.986 -1.475
H -0.009 -1.396 -1.950
N -0.064 1.497 -0.015
C -0.840 0.290 0.217
H 2.714 -0.720 -0.719
H 0.515 1.358 -0.840
O -2.399 -0.412 1.879
H -1.613 0.161 -0.543
O -1.053 1.278 2.417
C 0.125 -0.903 0.194
H 2.350 -1.155 -2.478

COc1ccc(C=C=CN(C)C)cc1, C12H15NO:

Frequencies (harmonic, cm-1): 30, 39, 53, 80, 121, 142, 194, 212, 239, 253, 268, 302, 339, 357, 380, 413, 423, 460, 483, 538, 577, 630, 665, 727, 757, 803, 827, 846, 855, 863, 910, 949, 985, 1028, 1042, 1079, 1083, 1123, 1126, 1145, 1180, 1183, 1191, 1213, 1230, 1243, 1280, 1311, 1337, 1353, 1364, 1440, 1445, 1465, 1479, 1486, 1488, 1500, 1506, 1510, 1518, 1528, 1552, 1628, 1660, 1992, 2971, 2974, 3021, 3083, 3087, 3088, 3122, 3128, 3134, 3149, 3158, 3174, 3178, 3204, 3219
Zero-point energy: 153.1 kcal/mol
Entropy at 298.15 K (vibrations below 60 cm^-1 counted as 60): 497.6 J/(mol K)
Rotational constants (GHz): 2.243, 0.245, 0.233

29
COc1ccc(C=C=CN(C)C)cc1
H -0.148 -0.167 1.359
H 2.724 -4.737 -1.226
C 0.940 -0.056 -0.490
H -2.732 4.339 1.834
C -0.347 2.025 -0.137
H -3.015 2.206 -1.239
C 0.996 -1.940 1.028
H -0.693 3.348 1.428
H 2.975 -2.507 -1.678
H -3.183 4.449 0.121
C -3.203 3.806 1.010
N -2.519 2.544 0.794
H 0.686 -2.430 1.940
C 0.457 1.282 -0.866
H -4.179 1.611 -0.031
H 0.803 1.658 -1.825
H 3.360 -5.496 0.249
H -4.241 3.612 1.274
O 2.271 -3.848 0.593
C -3.121 1.742 -0.249
C -1.128 2.666 0.706
C 3.166 -4.551 -0.246
H 4.103 -4.005 -0.370
H 2.141 -0.274 -2.247
C 0.536 -0.683 0.698
C 2.294 -2.010 -1.004
C 1.818 -0.738 -1.324
C 1.880 -2.613 0.178
H -2.641 0.766 -0.279